Relaxed molecules: calculated positions (nm); atoms in no particular order

atom,x (nm),y (nm),z (nm)
C1,-0.3426,0.1171,0.0805
O2,-0.1007,0.1560,-0.0974
O3,-0.4292,0.0767,0.1556
H4,0.2528,0.1453,0.0667
H5,0.2222,-0.1120,0.0853
C6,0.1973,-0.1070,-0.0206
C7,-0.0930,0.0967,0.0076
H8,0.2935,0.1382,-0.1055
C9,0.1608,-0.3376,-0.0275
H10,0.2884,-0.1114,-0.0803
F11,0.1857,-0.3540,0.1029
H12,0.1542,0.2323,-0.0522
O13,0.0139,0.0248,0.0437
C14,-0.1963,0.0947,0.1171
F15,0.2761,-0.3617,-0.0914
C16,0.2115,0.1417,-0.0341
H17,-0.1690,0.1740,0.1873
H18,-0.1899,0.0012,0.1720
H19,-0.2925,0.2066,-0.0965
F20,0.0726,-0.4281,-0.0649
H21,0.0807,0.0160,-0.1510
N22,-0.3673,0.1871,-0.0321
O23,0.1116,-0.2163,-0.0555
C24,0.1228,0.0203,-0.0508
H25,-0.4634,0.1987,-0.0590

SMILES: C[C@@H](COC(F)(F)F)OC(=O)CC(N)=O

atom,x (nm),y (nm),z (nm)
C1,0.1515,0.0378,0.2455
H2,0.1939,0.1039,0.3196
C3,0.1061,-0.0879,0.2828
C4,0.0406,-0.1342,0.0572
H5,0.1269,-0.0382,-0.1915
C6,0.0858,-0.0084,0.0172
O7,-0.2416,-0.0482,-0.2849
N8,-0.1070,-0.0574,-0.2523
H9,0.0157,-0.2720,0.2208
C10,-0.1604,0.1453,-0.1236
C11,0.0745,0.0329,-0.1278
F12,-0.0919,0.2316,-0.0476
H13,0.1750,0.1751,0.0830
F14,-0.2595,0.0969,-0.0492
H15,0.1199,0.1309,-0.1419
Cl16,0.1181,-0.1371,0.4482
H17,-0.0030,-0.2010,-0.0159
C18,0.1407,0.0768,0.1125
H19,-0.2539,-0.1230,-0.3437
C20,0.0505,-0.1747,0.1896
F21,-0.2136,0.2151,-0.2237
C22,-0.0681,0.0357,-0.1741

SMILES: O/N=C(/Cc1ccc(Cl)cc1)C(F)(F)F